## Bonds broken and formed, computed (gas phase, 298.15 K, bond dissociation enthalpies in kJ/mol, ±2 kJ/mol)

O=C(O)C=CCC1CC1 + OO -> OC1CC1 + O=C(O)C=CCO
Broken: C-C in O=C(O)C=CCC1CC1 345, O-O in OO 210
Formed: C-O in OC1CC1 430, C-O in O=C(O)C=CCO 323
ΔH = 555 - 753 = -198 kJ/mol

O=C(O)C=CC[N+](=O)[O-] + O -> O=C(O)C=CC(O)[N+](=O)[O-] + [H][H]
Broken: C-H in O=C(O)C=CC[N+](=O)[O-] 350, O-H in O 496
Formed: C-O in O=C(O)C=CC(O)[N+](=O)[O-] 342, H-H in [H][H] 435
ΔH = 846 - 777 = 69 kJ/mol

O=C(O)C=CCc1ccncc1 + N -> NC(=O)O + C=CCc1ccncc1
Broken: C-C in O=C(O)C=CCc1ccncc1 442, N-H in N 449
Formed: C-N in NC(=O)O 435, C-H in C=CCc1ccncc1 466
ΔH = 891 - 901 = -10 kJ/mol

O=C(O)CC=CC(F)(F)F + S -> FC(F)(F)C=CCS + O=CO
Broken: C-C in O=C(O)CC=CC(F)(F)F 324, S-H in S 380
Formed: C-S in FC(F)(F)C=CCS 253, C-H in O=CO 412
ΔH = 704 - 665 = 39 kJ/mol

O=C(O)CC=CCCl + C -> CCC(=O)O + C=CCCl
Broken: C-C in O=C(O)CC=CCCl 408, C-H in C 438
Formed: C-C in CCC(=O)O 363, C-H in C=CCCl 467
ΔH = 846 - 830 = 16 kJ/mol